**Isomers, calculated (isolated molecules, 298.15 K)**

C14H24N4O2S3 (±0.014 eV):

{"isomer": "CO[C@H]1[C@H]2CCO[C@@H]2N[C@@H](SC)[C@@H]1SCCN(C)c1ncns1", "enthalpy_above_the_lowest_of_these_ev": 0.247}
{"isomer": "CO[C@H]1[C@H]2CCO[C@@H]2N[C@H](SC)[C@H]1SCCN(C)c1ncns1", "enthalpy_above_the_lowest_of_these_ev": 0.136}
{"isomer": "CO[C@H]1[C@H]2CCO[C@@H]2N[C@H](SC)[C@@H]1SCCN(C)c1ncns1", "enthalpy_above_the_lowest_of_these_ev": 0.088}
{"isomer": "CO[C@H]1[C@H]2CCO[C@H]2N[C@H](SC)[C@H]1SCCN(C)c1ncns1", "enthalpy_above_the_lowest_of_these_ev": 0.000}

C11H9NO2 (±0.03 eV):

{"isomer": "CC(=O)[C@H]1O[C@@H]1c1ccc(C#N)cc1", "enthalpy_above_the_lowest_of_these_ev": 2.046}
{"isomer": "O=Cc1nc(Cc2ccccc2)co1", "enthalpy_above_the_lowest_of_these_ev": 1.428}
{"isomer": "COc1ccc2ccc(C=O)nc2c1", "enthalpy_above_the_lowest_of_these_ev": 1.066}
{"isomer": "N#C[C@H]1COC(=O)[C@@H]1c1ccccc1", "enthalpy_above_the_lowest_of_these_ev": 0.779}
{"isomer": "N#Cc1ccc(/C=C/CC(=O)O)cc1", "enthalpy_above_the_lowest_of_these_ev": 0.730}
{"isomer": "COC(=O)c1ccc2ncccc2c1", "enthalpy_above_the_lowest_of_these_ev": 0.278}
{"isomer": "C=Cc1ccc2c(C(=O)O)c[nH]c2c1", "enthalpy_above_the_lowest_of_these_ev": 0.241}
{"isomer": "CC(=O)c1ccc2ccc(O)nc2c1", "enthalpy_above_the_lowest_of_these_ev": 0.000}

C14H21N3O3 (±0.013 eV):

{"isomer": "N[C@]1(C(=O)CCCCn2ccnc2)CCCO[C@H]1C=O", "enthalpy_above_the_lowest_of_these_ev": 0.065}
{"isomer": "N[C@]1(C(=O)CCCCn2ccnc2)CCCO[C@@H]1C=O", "enthalpy_above_the_lowest_of_these_ev": 0.000}

C6H8O5S (±0.02 eV):

{"isomer": "C#C[C@H]1CO[C@H](OS(=O)(=O)O)C1", "enthalpy_above_the_lowest_of_these_ev": 2.665}
{"isomer": "COS(=O)(=O)OCc1ccco1", "enthalpy_above_the_lowest_of_these_ev": 2.020}
{"isomer": "CS(=O)(=O)[C@H]1COC(=O)[C@@H]1C=O", "enthalpy_above_the_lowest_of_these_ev": 1.218}
{"isomer": "CC(=O)OCC(=O)SCC(=O)O", "enthalpy_above_the_lowest_of_these_ev": 0.000}

C4H8F2OS (±0.016 eV):

{"isomer": "COCSCC(F)F", "enthalpy_above_the_lowest_of_these_ev": 0.583}
{"isomer": "OC[C@H](CS)C(F)F", "enthalpy_above_the_lowest_of_these_ev": 0.085}
{"isomer": "OC[C@H](S)CC(F)F", "enthalpy_above_the_lowest_of_these_ev": 0.000}

C11H14FN (±0.01 eV):

{"isomer": "C[C@H]1c2c(F)cccc2C[C@H]1CN", "enthalpy_above_the_lowest_of_these_ev": 0.037}
{"isomer": "C[C@H]1c2c(F)cccc2C[C@@H]1CN", "enthalpy_above_the_lowest_of_these_ev": 0.000}